Computed enthalpies of homolysis (gas phase, 298.15 K, from a machine-learned potential, ±0.6 kcal/mol)

CP(C)C1(O)CC(S)SC1NC(=O)c1nnc(Br)o1:

bond	radicals formed	enthalpy of homolysis (kcal/mol)
C-C	CP(C)C1(O)CC(S)SC1N[C]=O + Brc1nn[c]o1	109.8
N-H	CP(C)C1(O)CC(S)SC1[N]C(=O)c1nnc(Br)o1 + hydrogen atom, [H]	107.7
C-N	CP(C)C1(O)CC(S)SC1[NH] + O=[C]c1nnc(Br)o1	100.6
C-H	CP(C)C1(O)[CH]C(S)SC1NC(=O)c1nnc(Br)o1 + hydrogen atom, [H]	97.9
C-H	[CH2]P(C)C1(O)CC(S)SC1NC(=O)c1nnc(Br)o1 + hydrogen atom, [H]	96.7
O-H	CP(C)C1([O])CC(S)SC1NC(=O)c1nnc(Br)o1 + hydrogen atom, [H]	96.3
C-N	CP(C)C1(O)[CH]SC(S)C1 + [NH]C(=O)c1nnc(Br)o1	93.2
C-O	CP(C)[C]1CC(S)SC1NC(=O)c1nnc(Br)o1 + hydroxyl radical, [OH]	90.2
C-H	CP(C)C1(O)CC(S)S[C]1NC(=O)c1nnc(Br)o1 + hydrogen atom, [H]	89.6
C-H	CP(C)C1(O)C[C](S)SC1NC(=O)c1nnc(Br)o1 + hydrogen atom, [H]	88.7
S-H	CP(C)C1(O)CC([S])SC1NC(=O)c1nnc(Br)o1 + hydrogen atom, [H]	85.8
C-Br	CP(C)C1(O)CC(S)SC1NC(=O)c1nn[c]o1 + bromine atom, [Br]	85.5
C-P	methyl radical, [CH3] + C[P]C1(O)CC(S)SC1NC(=O)c1nnc(Br)o1	75.8
C-S	CP(C)C1(O)C[CH]SC1NC(=O)c1nnc(Br)o1 + sulfanyl radical, [SH]	66.0
C-P	C[P]C + O=C(NC1SC(S)C[C]1O)c1nnc(Br)o1	64.8

CC(CC(F)F)OC(=O)CCCO:

bond	radicals formed	enthalpy of homolysis (kcal/mol)
C-F	CC(C[CH]F)OC(=O)CCCO + fluorine atom, [F]	120.5
O-H	CC(CC(F)F)OC(=O)CCC[O] + hydrogen atom, [H]	104.3
C-H	[CH2]C(CC(F)F)OC(=O)CCCO + hydrogen atom, [H]	103.5
C-H	CC(C[C](F)F)OC(=O)CCCO + hydrogen atom, [H]	101.8
C-O	CC([O])CC(F)F + O=[C]CCCO	101.1
C-H	CC([CH]C(F)F)OC(=O)CCCO + hydrogen atom, [H]	101.0
C-H	CC(CC(F)F)OC(=O)C[CH]CO + hydrogen atom, [H]	99.6
C-H	C[C](CC(F)F)OC(=O)CCCO + hydrogen atom, [H]	97.5
C-C	[CH2]C(C)OC(=O)CCCO + F[CH]F	95.7
C-O	[CH2]CCC(=O)OC(C)CC(F)F + hydroxyl radical, [OH]	94.7
C-H	CC(CC(F)F)OC(=O)[CH]CCO + hydrogen atom, [H]	94.4
C-C	CC(CC(F)F)O[C]=O + [CH2]CCO	94.3
C-H	CC(CC(F)F)OC(=O)CC[CH]O + hydrogen atom, [H]	94.0
C-C	C[CH]OC(=O)CCCO + [CH2]C(F)F	90.7
C-O	C[CH]CC(F)F + [O]C(=O)CCCO	90.5
C-C	methyl radical, [CH3] + O=C(CCCO)O[CH]CC(F)F	90.4
C-C	[CH2]CC(=O)OC(C)CC(F)F + [CH2]O	87.1
C-C	[CH2]C(=O)OC(C)CC(F)F + [CH2]CO	86.8